Reaction enthalpies from bond strengths (computed, isolated molecules, 298.15 K, bond dissociation enthalpies in kcal/mol, from a machine-learned potential, ±0.5 kcal/mol)

NCCC=CC(N)=O + CCl -> CCCN + NC(=O)C=CCl
Broken: C-C in NCCC=CC(N)=O 103.0, C-Cl in CCl 83.6
Formed: C-C in CCCN 89.7, C-Cl in NC(=O)C=CCl 94.7
ΔH = 186.6 - 184.4 = 2.2 kcal/mol

Sc1nnns1 + C -> CSc1nnns1 + [H][H]
Broken: S-H in Sc1nnns1 86.2, C-H in C 104.7
Formed: S-C in CSc1nnns1 75.5, H-H in [H][H] 104.1
ΔH = 190.9 - 179.6 = 11.3 kcal/mol